Calculated geometry and vibrations of Cc1csc(OC(=O)[C@]23CSCC[C@H]2CC[C@H](C#N)C3)c1, C16H19NO2S2 (isolated molecules, Å, at the energy minimum):

Vibrational wavenumbers, cm⁻¹: 21, 42, 56, 62, 79, 102, 110, 120, 124, 143, 184, 189, 209, 230, 254, 286, 310, 323, 329, 348, 382, 398, 414, 445, 466, 489, 509, 544, 574, 591, 599, 602, 646, 688, 697, 736, 739, 750, 782, 786, 817, 838, 850, 870, 871, 893, 916, 936, 958, 966, 982, 1009, 1013, 1025, 1059, 1063, 1072, 1091, 1105, 1127, 1148, 1150, 1172, 1174, 1203, 1208, 1233, 1241, 1250, 1254, 1296, 1308, 1317, 1328, 1330, 1357, 1373, 1376, 1398, 1407, 1412, 1414, 1428, 1472, 1481, 1489, 1491, 1493, 1498, 1502, 1511, 1518, 1616, 1824, 2288, 3032, 3040, 3040, 3042, 3042, 3052, 3056, 3063, 3067, 3077, 3087, 3100, 3106, 3110, 3111, 3120, 3128, 3222, 3242
Zero-point energy: 852 kJ/mol
Entropy at 298.15 K (vibrations below 60 cm^-1 counted as 60): 607.7 J/(mol K)
Rotational constants (GHz): 0.447, 0.193, 0.148

40
Cc1csc(OC(=O)[C@]23CSCC[C@H]2CC[C@H](C#N)C3)c1
H -0.1652 2.0105 -3.3390
C 0.3910 -2.0740 1.6340
S 0.9135 -2.1064 3.2713
C -0.0028 0.0047 0.6400
C 0.8793 4.1540 0.3978
H -1.1040 -5.9064 1.5970
H 0.0816 4.7108 0.8878
C 0.1450 0.0401 -2.5819
O 0.8359 -1.0679 0.8023
H 1.8327 1.1868 -2.0287
H 0.0564 -4.0286 4.5051
C 0.0361 -3.5597 3.5354
N -1.2596 -2.0442 -1.8261
C -0.7732 1.2318 -2.8725
C 0.6532 1.0558 -0.2497
H 2.6156 1.9852 -0.2028
C -0.6377 -1.1259 -2.1541
H 1.1653 3.2974 -1.5665
H -2.0308 0.9543 -1.1596
C -1.4036 1.7412 -1.5844
C -0.6248 -3.9862 2.4195
H 2.3595 0.8445 1.1042
S 1.4642 2.9599 1.6449
H -0.3399 4.1610 -1.3661
H -1.4814 -5.7338 3.3125
H -2.5019 -4.9642 2.0953
C -1.4742 -5.2167 2.3552
H -0.8503 -3.2374 0.3256
H -1.5426 0.9453 -3.5889
H 1.8445 -0.4118 -1.3037
C -0.4165 -3.1138 1.3065
C 1.2041 0.4347 -1.5468
H -0.9243 2.3297 0.3963
H 1.6813 4.8502 0.1580
C 0.3453 3.4731 -0.8666
C 1.8792 1.6238 0.5155
H 0.6594 -0.2609 -3.4964
H -2.0605 2.5848 -1.8015
C -0.3782 2.1687 -0.5340
O -1.0716 0.0899 1.1652